# Calculated bond dissociation enthalpies of C=C(C)CC(=N)CO (gas phase, 298.15 K, from a machine-learned potential, ±0.02 eV)

bond: radicals formed | bond dissociation enthalpy (eV)
- C-H: [CH]=C(C)CC(=N)CO + [H] (hydrogen atom) | 4.871
- O-H: C=C(C)CC(=N)C[O] + [H] (hydrogen atom) | 4.695
- C-C: C=[C]CC(=N)CO + [CH3] (methyl radical) | 4.354
- N-H: C=C(C)CC(=[N])CO + [H] (hydrogen atom) | 4.088
- C-C: C=[C]C + [CH2]C(=N)CO | 3.941
- C-C: C=C(C)C[C]=N + [CH2]O | 3.872
- C-H: [CH2]C(=C)CC(=N)CO + [H] (hydrogen atom) | 3.850
- C-O: [CH2]C(=N)CC(=C)C + [OH] (hydroxyl radical) | 3.822
- C-H: C=C(C)[CH]C(=N)CO + [H] (hydrogen atom) | 3.709
- C-H: C=C(C)CC(=N)[CH]O + [H] (hydrogen atom) | 3.492
- C-C: [CH2]C(=C)C + N=[C]CO | 3.419